Conformers, computed (gas phase, atoms numbered as in the SMILES, hydrogens last, from a machine-learned potential, ±0.4 kJ/mol)

CC(=O)O[C@H]1CCC[C@H](S(C)(=O)=O)C1

| conformer | shape | energy above the lowest (kJ/mol) |
| --- | --- | --- |
| 1 | C1-C2-O4-C5 -179°; C2-O4-C5-C6 82°; C8-C9-S10-C11 174°; O4 on C5 axial; S10 on C9 equatorial | 0.0 |
| 2 | C1-C2-O4-C5 178°; C2-O4-C5-C6 81°; C8-C9-S10-C11 64°; O4 on C5 axial; S10 on C9 equatorial | 0.2 |
| 3 | C1-C2-O4-C5 179°; C2-O4-C5-C6 156°; C8-C9-S10-C11 -66°; O4 on C5 axial; S10 on C9 equatorial | 2.5 |
| 4 | C1-C2-O4-C5 180°; C2-O4-C5-C6 81°; C8-C9-S10-C11 167°; O4 on C5 equatorial; S10 on C9 axial | 8.9 |
| 5 | C1-C2-O4-C5 180°; C2-O4-C5-C6 81°; C8-C9-S10-C11 63°; O4 on C5 equatorial; S10 on C9 axial | 9.3 |

CC(=O)O[C@H]1CCC[C@@H](S(C)(=O)=O)C1

| conformer | shape | energy above the lowest (kJ/mol) |
| --- | --- | --- |
| 1 | C1-C2-O4-C5 180°; C2-O4-C5-C6 160°; C8-C9-S10-C11 -174°; O4 on C5 equatorial; S10 on C9 equatorial | 0.0 |
| 2 | C1-C2-O4-C5 -179°; C2-O4-C5-C6 82°; C8-C9-S10-C11 -62°; O4 on C5 equatorial; S10 on C9 equatorial | 2.6 |
| 3 | C1-C2-O4-C5 179°; C2-O4-C5-C6 155°; C8-C9-S10-C11 -63°; O4 on C5 equatorial; S10 on C9 equatorial | 3.5 |
| 4 | C1-C2-O4-C5 180°; C2-O4-C5-C6 81°; C8-C9-S10-C11 64°; O4 on C5 equatorial; S10 on C9 equatorial | 3.7 |
| 5 | C1-C2-O4-C5 179°; C2-O4-C5-C6 155°; C8-C9-S10-C11 65°; O4 on C5 equatorial; S10 on C9 equatorial | 5.2 |